A distorted molecule: calculated positions (Å) and forces (eV/Å, ±0.009); atoms in the order of the SMILES, hydrogens last

C=C[C@@H](C=O)N/C=C\CCl:

Energy above the relaxed shape: 0.282 eV

C1: at (1.445, 0.829, -2.723); force (-0.033, -0.008, 0.014)
C2: at (0.337, 0.694, -1.998); force (-0.008, -0.001, -0.015)
C3: at (0.242, 1.068, -0.546); force (0.033, -0.020, -0.039)
C4: at (-0.600, 2.321, -0.399); force (-0.026, 0.008, 0.008)
O5: at (-1.545, 2.406, 0.343); force (0.011, -0.010, -0.001)
N6: at (-0.334, 0.018, 0.251); force (-0.006, -0.346, 0.325)
C7: at (0.409, -1.111, 0.515); force (0.289, -1.638, 0.996)
C8: at (0.155, -2.099, 1.454); force (-3.745, 5.573, -1.380)
C9: at (-1.111, -1.926, 2.289); force (0.970, -0.656, -0.117)
Cl10: at (-0.979, -0.609, 3.537); force (0.051, -0.053, -0.109)
H11: at (1.466, 0.568, -3.771); force (0.002, -0.003, -0.010)
H12: at (2.362, 1.198, -2.283); force (0.014, 0.007, 0.009)
H13: at (-0.574, 0.304, -2.438); force (0.016, 0.006, 0.006)
H14: at (1.248, 1.358, -0.203); force (0.000, -0.003, 0.013)
H15: at (-0.276, 3.167, -1.026); force (0.008, -0.002, -0.005)
H16: at (-0.941, 0.356, 0.985); force (-0.013, -0.007, -0.010)
H17: at (1.280, -1.239, -0.113); force (0.037, 0.118, -0.124)
H18: at (0.765, -2.871, 1.581); force (2.382, -2.995, 0.488)
H19: at (-1.304, -2.835, 2.848); force (-0.151, 0.034, 0.075)
H20: at (-1.993, -1.665, 1.710); force (0.164, -0.007, -0.124)